## Calculated conformers (gas phase, atoms numbered as in the SMILES, hydrogens last, ±0.4 kJ/mol)

### CP(C)[C@H]1CCCCC[C@H]1C(=O)N[C@H]1NCCO1

conformer,shape,energy above the lowest (kJ/mol)
1,C1-P2-C4-C5 74°; C9-C10-C11-O12 40°; C10-C11-N13-C14 -171°; C11-N13-C14-N15 -59°; hydrogen bond N15-H···O12 2.19 Å,0.00
2,C1-P2-C4-C5 68°; C9-C10-C11-O12 -6°; C10-C11-N13-C14 176°; C11-N13-C14-N15 111°,4.47
3,C1-P2-C4-C5 75°; C9-C10-C11-O12 14°; C10-C11-N13-C14 -164°; C11-N13-C14-N15 -58°; hydrogen bond N15-H···O12 2.11 Å,4.99
4,C1-P2-C4-C5 167°; C9-C10-C11-O12 -9°; C10-C11-N13-C14 175°; C11-N13-C14-N15 132°,5.37
5,C1-P2-C4-C5 67°; C9-C10-C11-O12 48°; C10-C11-N13-C14 -177°; C11-N13-C14-N15 138°,6.53

### CP(C)[C@H]1CCCCC[C@H]1C(=O)N[C@@H]1NCCO1

conformer,shape,energy above the lowest (kJ/mol)
1,C1-P2-C4-C5 66°; C9-C10-C11-O12 -7°; C10-C11-N13-C14 -178°; C11-N13-C14-N15 -94°,0.00
2,C1-P2-C4-C5 45°; C9-C10-C11-O12 -148°; C10-C11-N13-C14 -179°; C11-N13-C14-N15 -108°,0.88
3,C1-P2-C4-C5 77°; C9-C10-C11-O12 -88°; C10-C11-N13-C14 171°; C11-N13-C14-N15 -90°,0.91
4,C1-P2-C4-C5 62°; C9-C10-C11-O12 172°; C10-C11-N13-C14 -170°; C11-N13-C14-N15 -110°,4.00
5,C1-P2-C4-C5 60°; C9-C10-C11-O12 18°; C10-C11-N13-C14 -160°; C11-N13-C14-N15 -139°,4.13

### O=C(O[C@H]1SCOC[C@H]1C(F)F)[C@H]1CC[C@H]2CCCCC[C@@H]21

conformer,shape,energy above the lowest (kJ/mol)
1,O1-C2-O3-C4 -1°; C2-O3-C4-S5 85°; C8-C9-C10-F11 -63°; O1-C2-C13-C14 -46°; O3 on C4 axial; C10 on C9 equatorial,0.00
2,O1-C2-O3-C4 5°; C2-O3-C4-S5 79°; C8-C9-C10-F11 -62°; O1-C2-C13-C14 -94°; O3 on C4 axial; C10 on C9 equatorial,1.95
3,O1-C2-O3-C4 2°; C2-O3-C4-S5 138°; C8-C9-C10-F11 50°; O1-C2-C13-C14 -86°; O3 on C4 axial; C10 on C9 equatorial,4.77
4,O1-C2-O3-C4 3°; C2-O3-C4-S5 134°; C8-C9-C10-F11 49°; O1-C2-C13-C14 74°; O3 on C4 axial; C10 on C9 equatorial,7.74
5,O1-C2-O3-C4 -1°; C2-O3-C4-S5 160°; C8-C9-C10-F11 -164°; O1-C2-C13-C14 -78°; O3 on C4 equatorial; C10 on C9 axial,14.56